Vibrations, calculated (gas phase, harmonic)

CC(C)(C)[C@@H]1SCC[C@@H]2CCCC[C@@H]21, C13H24S:

Harmonic vibrations (cm^-1): 77, 96, 128, 151, 170, 206, 227, 257, 266, 277, 296, 302, 316, 321, 336, 369, 386, 418, 425, 472, 492, 542, 600, 658, 706, 727, 773, 801, 813, 860, 864, 899, 927, 939, 944, 953, 961, 976, 987, 1015, 1042, 1048, 1056, 1066, 1082, 1105, 1117, 1120, 1153, 1179, 1199, 1216, 1236, 1261, 1265, 1279, 1285, 1292, 1315, 1323, 1339, 1344, 1357, 1367, 1378, 1388, 1390, 1399, 1404, 1410, 1422, 1433, 1471, 1481, 1487, 1488, 1491, 1494, 1496, 1502, 1509, 1513, 1516, 1525, 2984, 2990, 3005, 3011, 3017, 3021, 3024, 3028, 3031, 3033, 3038, 3048, 3062, 3073, 3078, 3085, 3096, 3098, 3101, 3103, 3105, 3111, 3118, 3142
Zero-point energy: 219.5 kcal/mol
Entropy at 298.15 K (vibrations below 60 cm^-1 counted as 60): 483.3 J/(mol K)
Rotational constants (GHz): 0.915, 0.496, 0.392

CC(C)(C)[C@@H]1SCC[C@@H]2CCCC[C@H]21, C13H24S:

Harmonic vibrations (cm^-1): 54, 77, 118, 152, 176, 197, 239, 256, 263, 275, 286, 319, 330, 338, 353, 362, 407, 414, 418, 457, 491, 514, 538, 566, 718, 755, 792, 799, 840, 858, 888, 894, 920, 943, 952, 956, 965, 978, 990, 1020, 1044, 1048, 1069, 1071, 1094, 1100, 1121, 1134, 1146, 1171, 1196, 1216, 1227, 1250, 1258, 1268, 1286, 1293, 1314, 1316, 1329, 1335, 1359, 1373, 1376, 1387, 1391, 1398, 1400, 1404, 1406, 1436, 1471, 1480, 1482, 1486, 1490, 1494, 1497, 1502, 1510, 1510, 1521, 1529, 2966, 2990, 3004, 3008, 3013, 3015, 3018, 3022, 3030, 3031, 3032, 3037, 3059, 3066, 3072, 3077, 3095, 3099, 3102, 3107, 3116, 3125, 3129, 3177
Zero-point energy: 219.4 kcal/mol
Entropy at 298.15 K (vibrations below 60 cm^-1 counted as 60): 488.2 J/(mol K)
Rotational constants (GHz): 0.839, 0.521, 0.358

CC(C)(C)[C@@H]1SCC[C@H]2CCCC[C@@H]21, C13H24S:

Harmonic vibrations (cm^-1): 60, 96, 114, 166, 198, 228, 252, 269, 270, 286, 296, 322, 323, 341, 354, 364, 402, 409, 423, 459, 487, 508, 539, 668, 685, 717, 780, 804, 832, 860, 878, 893, 911, 938, 944, 955, 959, 972, 989, 1023, 1043, 1050, 1054, 1074, 1089, 1104, 1120, 1133, 1147, 1188, 1204, 1214, 1236, 1254, 1263, 1272, 1288, 1291, 1316, 1326, 1335, 1341, 1359, 1371, 1378, 1388, 1391, 1398, 1401, 1404, 1409, 1433, 1473, 1479, 1484, 1485, 1490, 1493, 1494, 1498, 1507, 1513, 1518, 1525, 2980, 3004, 3012, 3013, 3017, 3021, 3028, 3030, 3033, 3037, 3041, 3047, 3059, 3069, 3073, 3076, 3083, 3096, 3099, 3103, 3110, 3128, 3133, 3155
Zero-point energy: 219.7 kcal/mol
Entropy at 298.15 K (vibrations below 60 cm^-1 counted as 60): 481.8 J/(mol K)
Rotational constants (GHz): 0.843, 0.530, 0.396

CC(C)(C)[C@@]12SCNC[C@@H]1[C@@H](N)[C@@H]1NCCCC[C@]12OC(F)(F)F, C16H28F3N3OS:

Harmonic vibrations (cm^-1): 37, 51, 69, 79, 99, 120, 133, 147, 162, 167, 194, 202, 204, 217, 226, 231, 245, 256, 272, 294, 309, 316, 325, 337, 344, 352, 366, 383, 402, 428, 439, 445, 451, 482, 503, 511, 530, 549, 560, 585, 614, 620, 668, 686, 696, 728, 762, 782, 788, 813, 826, 851, 878, 886, 907, 908, 928, 940, 947, 951, 967, 970, 979, 1005, 1017, 1024, 1035, 1052, 1058, 1066, 1074, 1101, 1107, 1121, 1134, 1159, 1167, 1176, 1188, 1214, 1224, 1233, 1236, 1239, 1246, 1252, 1258, 1265, 1288, 1295, 1305, 1314, 1317, 1323, 1332, 1357, 1364, 1376, 1389, 1394, 1398, 1405, 1407, 1409, 1414, 1427, 1438, 1487, 1492, 1494, 1498, 1499, 1503, 1503, 1507, 1513, 1518, 1519, 1521, 1526, 1534, 1650, 2987, 3018, 3027, 3030, 3035, 3041, 3048, 3052, 3062, 3066, 3077, 3086, 3097, 3100, 3101, 3107, 3113, 3116, 3119, 3121, 3136, 3144, 3149, 3171, 3477, 3543, 3559, 3562
Zero-point energy: 281.1 kcal/mol
Entropy at 298.15 K (vibrations below 60 cm^-1 counted as 60): 650.6 J/(mol K)
Rotational constants (GHz): 0.287, 0.245, 0.206

CC(C)(C)[C@@]12SCNC[C@@H]1[C@H](N)[C@H]1NCCCC[C@]12OC(F)(F)F, C16H28F3N3OS:

Harmonic vibrations (cm^-1): 52, 62, 71, 93, 103, 123, 137, 160, 179, 182, 194, 216, 232, 237, 252, 257, 263, 288, 296, 305, 313, 315, 335, 336, 348, 368, 377, 398, 408, 421, 426, 443, 450, 477, 496, 516, 518, 535, 551, 589, 618, 634, 664, 690, 701, 706, 765, 800, 814, 823, 838, 850, 870, 873, 910, 921, 938, 942, 946, 949, 953, 957, 966, 980, 1011, 1030, 1031, 1049, 1058, 1079, 1087, 1100, 1115, 1131, 1147, 1166, 1178, 1188, 1201, 1212, 1220, 1232, 1235, 1241, 1247, 1251, 1252, 1268, 1281, 1296, 1301, 1312, 1319, 1330, 1342, 1351, 1355, 1378, 1381, 1393, 1401, 1404, 1407, 1415, 1434, 1438, 1447, 1473, 1480, 1487, 1489, 1491, 1495, 1501, 1506, 1508, 1512, 1518, 1523, 1527, 1535, 1640, 2953, 2993, 2996, 3027, 3041, 3042, 3044, 3048, 3055, 3060, 3064, 3080, 3084, 3096, 3102, 3108, 3113, 3117, 3117, 3124, 3140, 3144, 3149, 3175, 3480, 3511, 3578, 3594
Zero-point energy: 281.4 kcal/mol
Entropy at 298.15 K (vibrations below 60 cm^-1 counted as 60): 639.5 J/(mol K)
Rotational constants (GHz): 0.300, 0.228, 0.200

C=C[C@@H](C)O[C@@](O)(c1ncccn1)C(C)(C)OC, C13H20N2O3:

Harmonic vibrations (cm^-1): 30, 45, 52, 63, 85, 98, 121, 132, 181, 203, 214, 229, 253, 265, 267, 283, 305, 311, 325, 343, 366, 387, 404, 407, 428, 488, 497, 551, 561, 571, 604, 644, 670, 703, 754, 807, 818, 828, 854, 929, 940, 950, 954, 1002, 1004, 1010, 1015, 1022, 1034, 1034, 1074, 1097, 1107, 1119, 1122, 1144, 1156, 1182, 1198, 1200, 1214, 1230, 1273, 1277, 1291, 1307, 1318, 1364, 1382, 1398, 1411, 1418, 1422, 1455, 1467, 1476, 1478, 1484, 1492, 1499, 1499, 1508, 1508, 1517, 1529, 1613, 1627, 1692, 3011, 3029, 3046, 3052, 3059, 3100, 3126, 3131, 3132, 3139, 3140, 3153, 3155, 3163, 3177, 3183, 3184, 3224, 3240, 3659
Zero-point energy: 201.1 kcal/mol
Entropy at 298.15 K (vibrations below 60 cm^-1 counted as 60): 580.9 J/(mol K)
Rotational constants (GHz): 0.514, 0.398, 0.291